# Conformers (calculated, gas phase, atoms numbered as in the SMILES, hydrogens last, machine-learned potential, ±0.1 kcal/mol)

## CN(c1ccccc1)c1ccnc2ncccc12

conformer	shape	energy above the lowest (kcal/mol)
1	C1-N2-C3-C4 65°; C1-N2-C9-C10 13°	0.00
2	C1-N2-C3-C4 3°; C1-N2-C9-C10 -108°	0.93

## CP(C)[C@@]12CC[C@@H]1CO[C@@H](N)C2

conformer	shape	energy above the lowest (kcal/mol)
1	C1-P2-C4-C5 87°; O9-C10-N11-H27 -56°	0.00
2	C1-P2-C4-C5 -35°; O9-C10-N11-H27 -56°	0.85
3	C1-P2-C4-C5 -158°; O9-C10-N11-H27 -56°	1.05
4	C1-P2-C4-C5 51°; O9-C10-N11-H27 -58°	3.15

## CP(C)[C@@]12CC[C@H]1CO[C@@H](N)C2

conformer	shape	energy above the lowest (kcal/mol)
1	C1-P2-C4-C5 75°; O9-C10-N11-H27 -56°	0.00
2	C1-P2-C4-C5 -35°; O9-C10-N11-H27 -57°	2.45
3	C1-P2-C4-C5 76°; O9-C10-N11-H27 174°	3.15
4	C1-P2-C4-C5 -166°; O9-C10-N11-H27 -56°	4.03
5	C1-P2-C4-C5 175°; O9-C10-N11-H27 65°	4.96

## CP(C)[C@@]12CC[C@H]1CO[C@H](N)C2

conformer	shape	energy above the lowest (kcal/mol)
1	C1-P2-C4-C5 68°; O9-C10-N11-H27 -60°; P2 on C4 axial; C5 on C4 equatorial; C6 on C7 equatorial; N11 on C10 equatorial	0.00
2	C1-P2-C4-C5 74°; O9-C10-N11-H27 -62°; P2 on C4 axial; C5 on C4 equatorial; C6 on C7 equatorial; N11 on C10 equatorial	0.75
3	C1-P2-C4-C5 174°; O9-C10-N11-H27 64°	2.08
4	C1-P2-C4-C5 -35°; O9-C10-N11-H27 60°; P2 on C4 axial; C5 on C4 equatorial; C6 on C7 equatorial; N11 on C10 equatorial	3.89
5	C1-P2-C4-C5 -35°; O9-C10-N11-H27 165°; P2 on C4 axial; C5 on C4 equatorial; C6 on C7 equatorial; N11 on C10 equatorial	4.67

## O=C1OC[C@@H](CO)[C@@H]1CO

conformer	shape	energy above the lowest (kcal/mol)
1	C4-C5-C6-O7 -168°; C5-C6-O7-H16 -53°; C5-C8-C9-O10 72°; C8-C9-O10-H20 178°; hydrogen bond O7-H···O10 1.90 Å	0.00
2	C4-C5-C6-O7 61°; C5-C6-O7-H16 180°; C5-C8-C9-O10 -61°; C8-C9-O10-H20 -74°	0.45
3	C4-C5-C6-O7 -61°; C5-C6-O7-H16 -179°; C5-C8-C9-O10 178°; C8-C9-O10-H20 55°; hydrogen bond O10-H···O1 2.10 Å	0.57
4	C4-C5-C6-O7 59°; C5-C6-O7-H16 174°; C5-C8-C9-O10 179°; C8-C9-O10-H20 54°; hydrogen bond O10-H···O1 2.09 Å	0.60
5	C4-C5-C6-O7 -171°; C5-C6-O7-H16 -179°; C5-C8-C9-O10 77°; C8-C9-O10-H20 -56°; hydrogen bond O10-H···O7 1.93 Å	1.10

## COC(=O)C(=O)C(=O)OC(F)(F)F

conformer	shape	energy above the lowest (kcal/mol)
1	C1-O2-C3-O4 0°; O2-C3-C5-O6 43°; C3-C5-C7-O8 39°; C5-C7-O9-C10 -176°; C7-O9-C10-F11 62°	0.00
2	C1-O2-C3-O4 0°; O2-C3-C5-O6 35°; C3-C5-C7-O8 48°; C5-C7-O9-C10 -176°; C7-O9-C10-F11 -61°	0.02
3	C1-O2-C3-O4 0°; O2-C3-C5-O6 22°; C3-C5-C7-O8 65°; C5-C7-O9-C10 -177°; C7-O9-C10-F11 -61°	0.14
4	C1-O2-C3-O4 1°; O2-C3-C5-O6 -117°; C3-C5-C7-O8 16°; C5-C7-O9-C10 -178°; C7-O9-C10-F11 61°	0.46